**Calculated reaction energies (gas phase, 298.15 K, machine-learned potential, ±3 kJ/mol)**

{"reaction": "COCC=CCOC(C(=O)OC)C(C)Br -> C=CC(OCC=CCOC)C(=O)OC + Br (hydrogen bromide)", "type": "reverse of the addition of hydrogen bromide to the C=C bond", "heat_of_reaction_kj_per_mol": 82, "gibbs_energy_of_reaction_kj_per_mol": 37}
{"reaction": "C=CC(Cl)(OCC=CCOC)C(=O)OC + Cl (hydrogen chloride) -> C=CC(OCC=CCOC)C(=O)OC + ClCl (chlorine)", "type": "reverse of the chlorination of a saturated carbon", "heat_of_reaction_kj_per_mol": 124, "gibbs_energy_of_reaction_kj_per_mol": 125}
{"reaction": "COCC=CCOC(C(=O)OC)C(C)Cl -> C=CC(OCC=CCOC)C(=O)OC + Cl (hydrogen chloride)", "type": "reverse of the addition of hydrogen chloride to the C=C bond", "heat_of_reaction_kj_per_mol": 76, "gibbs_energy_of_reaction_kj_per_mol": 33}
{"reaction": "COCC=CCOC(CCCl)C(=O)OC -> C=CC(OCC=CCOC)C(=O)OC + Cl (hydrogen chloride)", "type": "reverse of the addition of hydrogen chloride to the C=C bond", "heat_of_reaction_kj_per_mol": 71, "gibbs_energy_of_reaction_kj_per_mol": 28}
{"reaction": "ClC=CCOC(C1CC=CCC1)C1CC1 -> C=CC(OCC=CCl)C1CC1 + C=CC=C (1,3-butadiene)", "type": "reverse of the Diels-Alder reaction with 1,3-butadiene", "heat_of_reaction_kj_per_mol": 166, "gibbs_energy_of_reaction_kj_per_mol": 102}
{"reaction": "CC(Cl)C(OCC=CCl)C1CC1 -> C=CC(OCC=CCl)C1CC1 + Cl (hydrogen chloride)", "type": "reverse of the addition of hydrogen chloride to the C=C bond", "heat_of_reaction_kj_per_mol": 70, "gibbs_energy_of_reaction_kj_per_mol": 25}
{"reaction": "C=CC(OCC(Br)C(Cl)Br)C1CC1 -> C=CC(OCC=CCl)C1CC1 + BrBr (bromine)", "type": "reverse of the addition of bromine to the C=C bond", "heat_of_reaction_kj_per_mol": 103, "gibbs_energy_of_reaction_kj_per_mol": 51}
{"reaction": "C=CC(CCC)OCC=CCl -> C=CC(OCC=CCl)C1CC1 + [H][H] (hydrogen)", "type": "reverse of the opening of the three-membered ring with hydrogen", "heat_of_reaction_kj_per_mol": 150, "gibbs_energy_of_reaction_kj_per_mol": 121}
{"reaction": "C=CC(OCC1CC=CCC1F)Oc1ccccc1 -> C=CC(OCC=CF)Oc1ccccc1 + C=CC=C (1,3-butadiene)", "type": "reverse of the Diels-Alder reaction with 1,3-butadiene", "heat_of_reaction_kj_per_mol": 180, "gibbs_energy_of_reaction_kj_per_mol": 118}
{"reaction": "C=CC(OCCCF)Oc1ccccc1 -> C=CC(OCC=CF)Oc1ccccc1 + [H][H] (hydrogen)", "type": "reverse of the hydrogenation of the C=C bond", "heat_of_reaction_kj_per_mol": 124, "gibbs_energy_of_reaction_kj_per_mol": 87}
{"reaction": "C=CC(OCC(Br)CF)Oc1ccccc1 -> C=CC(OCC=CF)Oc1ccccc1 + Br (hydrogen bromide)", "type": "reverse of the addition of hydrogen bromide to the C=C bond", "heat_of_reaction_kj_per_mol": 73, "gibbs_energy_of_reaction_kj_per_mol": 26}
{"reaction": "CCC(OCC=CF)Oc1ccccc1 -> C=CC(OCC=CF)Oc1ccccc1 + [H][H] (hydrogen)", "type": "reverse of the hydrogenation of the C=C bond", "heat_of_reaction_kj_per_mol": 134, "gibbs_energy_of_reaction_kj_per_mol": 100}
{"reaction": "FC=CCOC(c1ccc(F)cc1)C(Br)CBr -> C=CC(OCC=CF)c1ccc(F)cc1 + BrBr (bromine)", "type": "reverse of the addition of bromine to the C=C bond", "heat_of_reaction_kj_per_mol": 125, "gibbs_energy_of_reaction_kj_per_mol": 73}
{"reaction": "C=CC(OCC(Cl)CF)c1ccc(F)cc1 -> C=CC(OCC=CF)c1ccc(F)cc1 + Cl (hydrogen chloride)", "type": "reverse of the addition of hydrogen chloride to the C=C bond", "heat_of_reaction_kj_per_mol": 60, "gibbs_energy_of_reaction_kj_per_mol": 15}
{"reaction": "C=CC(OC)c1ccc(F)cc1 + CC=CF -> C=CC(OCC=CF)c1ccc(F)cc1 + C (methane)", "type": "reverse of the exchange of groups with methane", "heat_of_reaction_kj_per_mol": -18, "gibbs_energy_of_reaction_kj_per_mol": -5}
{"reaction": "C=CC(OCC(Br)CF)c1ccc(F)cc1 -> C=CC(OCC=CF)c1ccc(F)cc1 + Br (hydrogen bromide)", "type": "reverse of the addition of hydrogen bromide to the C=C bond", "heat_of_reaction_kj_per_mol": 70, "gibbs_energy_of_reaction_kj_per_mol": 24}